A relaxed molecule: calculated positions (bohr); atoms in the order of the SMILES, hydrogens last

**CN(/C=C/c1ccco1)C[Si](C)(C)C**

Positions:
C1 2.727 -4.793 -0.159
N2 1.418 -2.400 -0.332
C3 -1.123 -2.441 -0.805
C4 -2.570 -0.515 -1.652
C5 -5.263 -0.746 -1.982
C6 -7.060 0.930 -2.764
C7 -9.421 -0.392 -2.718
C8 -8.894 -2.762 -1.917
O9 -6.368 -3.017 -1.454
C10 2.936 -0.258 -1.188
Si11 3.555 2.082 1.441
C12 5.689 4.606 0.192
C13 5.136 0.334 4.068
C14 0.534 3.480 2.596
H15 4.387 -4.593 1.041
H16 1.487 -6.196 0.690
H17 3.340 -5.479 -2.014
H18 -2.021 -4.229 -0.376
H19 -1.785 1.320 -2.071
H20 -6.731 2.862 -3.304
H21 -11.257 0.326 -3.216
H22 -10.025 -4.410 -1.582
H23 4.753 -0.990 -1.851
H24 2.050 0.622 -2.838
H25 6.135 5.981 1.660
H26 4.810 5.625 -1.371
H27 7.468 3.817 -0.490
H28 6.936 -0.473 3.466
H29 5.513 1.584 5.663
H30 3.938 -1.203 4.743
H31 -0.817 2.007 3.098
H32 0.869 4.646 4.264
H33 -0.345 4.673 1.161

Bonds of each atom but hydrogen, with their lengths:
C1: N2 2.733, H15 2.058, H16 2.056, H17 2.071
N2: C1 2.733, C3 2.585, C10 2.761
C3: N2 2.585, C4 2.554, H18 2.046
C4: C3 2.554, C5 2.723, H19 2.039
C5: C4 2.723, C6 2.579, O9 2.580
C6: C5 2.579, C7 2.706, H20 2.033
C7: C6 2.706, C8 2.557, H21 2.033
C8: C7 2.557, O9 2.581, H22 2.027
O9: C5 2.580, C8 2.581
C10: N2 2.761, Si11 3.574, H23 2.068, H24 2.069
Si11: C10 3.574, C12 3.533, C13 3.529, C14 3.523
C12: Si11 3.533, H25 2.060, H26 2.063, H27 2.062
C13: Si11 3.529, H28 2.062, H29 2.061, H30 2.062
C14: Si11 3.523, H31 2.061, H32 2.063, H33 2.063

C3=C4 E: N2 and C5 on opposite sides